## Reaction thermochemistry, calculated (isolated molecules, 298.15 K, from a machine-learned potential, ±3 kJ/mol)

reaction: type | ΔH (kJ/mol) | Gibbs energy of reaction (kJ/mol)
CCCC=Cc1cccc(C(N)=O)c1 + O (water) → CCCC(O)Cc1cccc(C(N)=O)c1: addition of water to the C=C bond | -38 | 10
CCCC=Cc1cccc(C(N)=O)c1 + Cl (hydrogen chloride) → CCCC(Cl)Cc1cccc(C(N)=O)c1: addition of hydrogen chloride to the C=C bond | -58 | -11
CCCC=Cc1cccc(C(N)=O)c1 + ClCl (chlorine) → CCC(Cl)C=Cc1cccc(C(N)=O)c1 + Cl (hydrogen chloride): chlorination of a saturated carbon | -130 | -126
CCCC=Cc1cccc(C(N)=O)c1 + C (methane) → CCCC=Cc1cccc(C)c1 + NC=O (formamide): exchange of groups with methane | 35 | 20
O=C(O)c1cccc(NCCO)c1 + O[N+](=O)[O-] (nitric acid) → O=C(O)c1cc(NCCO)ccc1[N+](=O)[O-] + O (water): nitration of the aromatic ring with nitric acid | -103 | -96
O=C(O)c1cccc(NCCO)c1 + CN (methylamine) → CNC(=O)c1cccc(NCCO)c1 + O (water): condensation of the acid with methylamine | -24 | -21
O=C(O)c1cccc(NCCO)c1 → O=CCNc1cccc(C(=O)O)c1 + [H][H] (hydrogen): loss of hydrogen from the alcohol | 75 | 38
O=C(O)c1cccc(NCCO)c1 + C (methane) → CCNc1cccc(C(=O)O)c1 + CO (methanol): exchange of groups with methane | 27 | 18
CC(=O)Oc1cc(C)nc(Cl)n1 + C (methane) → CC (ethane) + Cc1cc(OC=O)nc(Cl)n1: exchange of groups with methane | 40 | 38
CC(=O)Oc1cc(C)nc(Cl)n1 + ClCl (chlorine) → CC(=O)Oc1cc(CCl)nc(Cl)n1 + Cl (hydrogen chloride): chlorination of a saturated carbon | -106 | -101
CC(=O)Oc1cc(C)nc(Cl)n1 + ClCl (chlorine) → CC(=O)Oc1nc(Cl)nc(C)c1Cl + Cl (hydrogen chloride): chlorination of the aromatic ring | -111 | -107
O=C1C=CCC([SiH3])C1 + [H][H] (hydrogen) → OC1C=CCC([SiH3])C1: hydrogenation of the C=O bond | -47 | -11
O=C1C=CCC([SiH3])C1 + O (water) → O=C1CC([SiH3])CCC1O: addition of water to the C=C bond | -39 | 10
O=C1C=CCC([SiH3])C1 + Br (hydrogen bromide) → O=C1CC([SiH3])CC(Br)C1: addition of hydrogen bromide to the C=C bond | -60 | -15
O=C1C=CCC([SiH3])C1 + O (water) → OC1(O)C=CCC([SiH3])C1: hydration of the carbonyl group | -10 | 39
COP(=O)(OC)Oc1cccc(CS)c1 + O[N+](=O)[O-] (nitric acid) → COP(=O)(OC)Oc1cc(CS)ccc1[N+](=O)[O-] + O (water): nitration of the aromatic ring with nitric acid | -106 | -99
COP(=O)(OC)Oc1cccc(CS)c1 + ClCl (chlorine) → COP(=O)(OC)Oc1cc(CS)ccc1Cl + Cl (hydrogen chloride): chlorination of the aromatic ring | -115 | -112
COP(=O)(OC)Oc1cccc(CS)c1 + O (water) → COP(=O)(O)OC + Oc1cccc(CS)c1: hydrolysis of the phosphate | -4 | -14
COP(=O)(OC)Oc1cccc(CS)c1 + ClCl (chlorine) → COP(=O)(OC)Oc1cccc(CS)c1Cl + Cl (hydrogen chloride): chlorination of the aromatic ring | -116 | -111
CS(=O)(=O)C1CCCC1c1ccccc1 + ClCl (chlorine) → CS(=O)(=O)C1CCCC1c1ccccc1Cl + Cl (hydrogen chloride): chlorination of the aromatic ring | -122 | -119
CS(=O)(=O)C1CCCC1c1ccccc1 + ClCl (chlorine) → CS(=O)(=O)C1(Cl)CCCC1c1ccccc1 + Cl (hydrogen chloride): chlorination of a saturated carbon | -115 | -111
CS(=O)(=O)C1CCCC1c1ccccc1 + O[N+](=O)[O-] (nitric acid) → CS(=O)(=O)C1CCCC1c1ccccc1[N+](=O)[O-] + O (water): nitration of the aromatic ring with nitric acid | -115 | -106
CS(=O)(=O)C1CCCC1c1ccccc1 + ClCl (chlorine) → CS(=O)(=O)C1CC(Cl)CC1c1ccccc1 + Cl (hydrogen chloride): chlorination of a saturated carbon | -129 | -126
CS(=O)(=O)C=CC[N+](=O)[O-] + Cl (hydrogen chloride) → CS(=O)(=O)C(Cl)CC[N+](=O)[O-]: addition of hydrogen chloride to the C=C bond | -67 | -19
CS(=O)(=O)C=CC[N+](=O)[O-] + Br (hydrogen bromide) → CS(=O)(=O)C(Br)CC[N+](=O)[O-]: addition of hydrogen bromide to the C=C bond | -76 | -27
CS(=O)(=O)C=CC[N+](=O)[O-] + C=CC=C (1,3-butadiene) → CS(=O)(=O)C1CC=CCC1C[N+](=O)[O-]: Diels-Alder reaction with 1,3-butadiene | -188 | -122
CS(=O)(=O)C=CC[N+](=O)[O-] + Cl (hydrogen chloride) → CS(=O)(=O)CC(Cl)C[N+](=O)[O-]: addition of hydrogen chloride to the C=C bond | -68 | -21
C=CC1CCN(S)C1 + ClCl (chlorine) → C=CC1(Cl)CCN(S)C1 + Cl (hydrogen chloride): chlorination of a saturated carbon | -125 | -120
C=CC1CCN(S)C1 + Br (hydrogen bromide) → CC(Br)C1CCN(S)C1: addition of hydrogen bromide to the C=C bond | -83 | -34
C=CC1CCN(S)C1 + Cl (hydrogen chloride) → SN1CCC(CCCl)C1: addition of hydrogen chloride to the C=C bond | -62 | -16
C=CC1CCN(S)C1 + O (water) → OCCC1CCN(S)C1: addition of water to the C=C bond | -40 | 12